**Proton affinities (computed, isolated molecules, 298.15 K, machine-learned potential, ±0.02 eV)**

**O=NCCB(O)O**

ion formed       atom  proton affinity (eV)
O=NCCB(O)[OH2+]  O     7.771

**FN1CCC(Cl)C1**

ion formed        atom  proton affinity (eV)
F[NH+]1CCC(Cl)C1  N     8.838

**N#Cc1ccc(F)s1**

ion formed         atom  proton affinity (eV)
[NH+]#Cc1ccc(F)s1  N     8.294

**COc1ccc(F)cc1**

ion formed         atom  proton affinity (eV)
C[OH+]c1ccc(F)cc1  O     8.002

**N#CC1CNCOC1**

ion formed        atom  proton affinity (eV)
N#CC1C[NH2+]COC1  N     9.103
[NH+]#CC1CNCOC1   N     8.304

**CP(C)CC(N)C#N**

ion formed          atom  proton affinity (eV)
C[PH+](C)CC(N)C#N   P     9.775
CP(C)CC([NH3+])C#N  N     9.108
CP(C)CC(N)C#[NH+]   N     8.427

**Nc1nc(O)c[nH]1**

ion formed           atom  proton affinity (eV)
Nc1[nH]cc(O)[nH+]1   N     9.843
[NH3+]c1nc(O)c[nH]1  N     8.644
Nc1nc([OH2+])c[nH]1  O     7.920